Geometry and vibrations, calculated (isolated molecules, Å, at the energy minimum)

C[C@@](O)(C#N)CCC(=O)O, C6H9NO3

Harmonic vibrations (cm^-1): 31, 52, 151, 173, 190, 221, 253, 291, 324, 407, 424, 495, 536, 576, 607, 641, 660, 685, 696, 810, 896, 933, 974, 1012, 1082, 1123, 1161, 1184, 1220, 1266, 1301, 1342, 1377, 1414, 1446, 1465, 1471, 1477, 1492, 1505, 1796, 2276, 3053, 3054, 3056, 3104, 3108, 3142, 3152, 3650, 3765
Zero-point energy: 398 kJ/mol
Entropy at 298.15 K (vibrations below 60 cm^-1 counted as 60): 416.8 J/(mol K)
Rotational constants (GHz): 2.199, 0.884, 0.817

19
C[C@@](O)(C#N)CCC(=O)O
C 0.370 -2.044 -0.704
C 0.814 0.268 0.320
H -1.311 -0.925 0.888
H 1.489 1.109 0.158
C -0.563 2.142 1.267
H 0.354 -3.744 -1.469
O -1.457 -0.022 1.209
C -1.179 1.099 -0.861
H -1.577 2.484 1.458
H 0.742 -0.287 -1.774
H 2.125 -0.912 -0.919
C -0.610 0.837 0.488
O 0.868 -2.933 -1.573
H -0.023 2.909 0.716
C 1.058 -0.715 -0.820
N -1.575 1.280 -1.934
O -0.532 -2.325 0.051
H 1.076 -0.179 1.280
H -0.068 1.960 2.219

NCCC(Cl)=C=O, C4H6ClNO

Harmonic vibrations (cm^-1): 49, 93, 155, 182, 241, 284, 372, 478, 514, 590, 651, 849, 873, 913, 1022, 1111, 1122, 1176, 1231, 1339, 1351, 1404, 1427, 1466, 1518, 1656, 2194, 3000, 3042, 3086, 3100, 3506, 3593
Zero-point energy: 261 kJ/mol
Entropy at 298.15 K (vibrations below 60 cm^-1 counted as 60): 373.3 J/(mol K)
Rotational constants (GHz): 2.416, 1.681, 1.178

13
NCCC(Cl)=C=O
H 1.113 0.275 -1.339
H -0.788 -1.204 -1.127
H 0.099 0.607 -2.562
C -0.750 0.059 0.607
C 0.548 -0.429 1.175
H -1.570 -0.470 1.097
H -1.806 0.229 -1.239
N 0.201 0.655 -1.557
C -0.836 -0.133 -0.901
Cl 0.924 -2.124 1.112
O 2.253 1.058 2.190
C 1.459 0.356 1.709
H -0.847 1.121 0.834